Bonds broken and formed (calculated, gas phase, 298.15 K, bond dissociation enthalpies in kcal/mol, machine-learned potential, ±0.5 kcal/mol)

CC(=O)ONCN(C)C + S (hydrogen sulfide) -> CN(C)CS + CC(=O)ON; broken C-N in CC(=O)ONCN(C)C 68.6, S-H in S (hydrogen sulfide) 90.9; formed C-S in CN(C)CS 68.6, N-H in CC(=O)ON 89.6; ΔH 159.5 - 158.2 = 1.3 kcal/mol

CC(=O)ONCP(C)C + N (ammonia) -> CC(=O)ON + CP(C)CN; broken O-N in CC(=O)ONCP(C)C 54.6, N-H in N (ammonia) 107.2; formed O-N in CC(=O)ON 57.0, N-H in CP(C)CN 97.4; ΔH 161.8 - 154.4 = 7.4 kcal/mol